Calculated conformers of C=C/C=C/[C@@H](Cc1ccccc1)OC=C (isolated molecules, atoms numbered as in the SMILES, hydrogens last, ±0.1 kcal/mol)

conformer: shape, relative energy (kcal/mol)
1: C1-C2-C3-C4 178°; C3-C4-C5-C6 96°; C4-C5-C6-C7 -68°; C5-C6-C7-C8 97°; C4-C5-O13-C14 73°, 0.00
2: C1-C2-C3-C4 178°; C3-C4-C5-C6 100°; C4-C5-C6-C7 -71°; C5-C6-C7-C8 95°; C4-C5-O13-C14 158°, 0.57
3: C1-C2-C3-C4 -179°; C3-C4-C5-C6 -118°; C4-C5-C6-C7 -66°; C5-C6-C7-C8 100°; C4-C5-O13-C14 158°, 0.73
4: C1-C2-C3-C4 178°; C3-C4-C5-C6 111°; C4-C5-C6-C7 -67°; C5-C6-C7-C8 98°; C4-C5-O13-C14 67°, 1.06
5: C1-C2-C3-C4 180°; C3-C4-C5-C6 110°; C4-C5-C6-C7 53°; C5-C6-C7-C8 -96°; C4-C5-O13-C14 158°, 1.21